Distorted molecules, calculated positions (Å) and forces (eV/Å, ±0.009). Atoms in the order of the SMILES, hydrogens last

C=C(C)/C=C/[C@@H]1C[C@@H]1c1ccccc1

Energy above the relaxed shape: 0.289 eV

{"atoms": ["C", "C", "C", "C", "C", "C", "C", "C", "C", "C", "C", "C", "C", "C", "H", "H", "H", "H", "H", "H", "H", "H", "H", "H", "H", "H", "H", "H", "H", "H"],
 "positions": [[-1.394, -4.122, 0.597], [-1.19, -2.89, 0.107], [-0.843, -2.67, -1.336], [-1.294, -1.729, 0.985], [-1.104, -0.457, 0.602], [-1.186, 0.691, 1.514], [-1.661, 2.027, 0.991], [-0.218, 1.852, 1.344], [0.834, 1.801, 0.291], [1.907, 0.916, 0.423], [2.971, 0.806, -0.531], [2.847, 1.694, -1.655], [1.785, 2.579, -1.796], [0.785, 2.631, -0.828], [-1.641, -4.272, 1.639], [-1.315, -4.997, -0.032], [-0.796, -3.616, -1.869], [0.12, -2.167, -1.434], [-1.588, -2.038, -1.824], [-1.538, -1.934, 2.023], [-0.852, -0.239, -0.43], [-1.453, 0.45, 2.535], [-2.281, 2.633, 1.633], [-1.912, 2.065, -0.06], [0.098, 2.305, 2.276], [1.944, 0.259, 1.282], [3.726, 0.166, -0.427], [3.622, 1.65, -2.408], [1.732, 3.229, -2.658], [-0.039, 3.322, -0.939]],
 "forces": [[0.0, -0.007, 0.012], [0.002, 0.02, -0.008], [-0.025, 0.01, -0.023], [0.005, 0.014, -0.004], [-0.005, -0.037, 0.003], [0.001, 0.007, 0.042], [0.026, -0.026, -0.017], [0.007, -0.02, 0.065], [0.253, -0.024, -0.215], [1.476, -0.67, -0.592], [-5.315, 4.483, -0.736], [0.802, -1.222, 0.871], [0.073, -0.206, 0.212], [-0.015, -0.006, 0.027], [0.0, -0.004, -0.009], [-0.005, -0.003, 0.003], [0.006, -0.001, 0.006], [0.003, 0.003, 0.005], [0.015, -0.008, 0.014], [0.0, 0.001, -0.001], [-0.001, 0.001, -0.007], [0.004, 0.007, -0.022], [-0.008, 0.014, 0.009], [-0.01, 0.004, -0.014], [-0.003, -0.009, -0.019], [-0.13, 0.013, 0.111], [2.841, -2.406, 0.397], [-0.038, 0.108, -0.112], [0.041, -0.033, 0.007], [0.001, -0.003, -0.002]]}

CO/C(COc1ccccc1)=N/CC1CC1

Energy above the relaxed shape: 0.747 eV

{"atoms": ["C", "O", "C", "C", "O", "C", "C", "C", "C", "C", "C", "N", "C", "C", "C", "C", "H", "H", "H", "H", "H", "H", "H", "H", "H", "H", "H", "H", "H", "H", "H", "H", "H"],
 "positions": [[-3.102, -1.4, 1.011], [-1.86, -2.0, 0.519], [-0.693, -1.456, 0.963], [0.479, -2.216, 0.46], [1.475, -1.421, -0.114], [1.174, -0.717, -1.247], [2.212, 0.109, -1.683], [1.977, 0.884, -2.816], [0.798, 0.832, -3.527], [-0.18, -0.069, -3.079], [-0.027, -0.784, -1.949], [-0.722, -0.544, 1.79], [0.473, 0.026, 2.352], [0.668, 1.451, 2.025], [-0.523, 2.419, 1.977], [0.181, 2.037, 0.702], [-3.88, -1.971, 0.521], [-3.132, -1.486, 2.029], [-3.085, -0.349, 0.692], [0.099, -2.978, -0.305], [0.914, -2.758, 1.256], [3.081, 0.182, -1.132], [2.794, 1.606, -3.153], [0.658, 1.403, -4.41], [-1.115, -0.092, -3.657], [-0.791, -1.472, -1.66], [1.367, -0.57, 2.016], [0.398, -0.045, 3.419], [1.578, 1.889, 2.442], [-0.341, 3.421, 2.351], [-1.424, 1.981, 2.137], [-0.294, 1.404, -0.001], [0.874, 2.771, 0.186]],
 "forces": [[1.522, 0.32, -2.981], [-0.376, -0.159, -0.19], [-1.284, -1.233, -0.385], [-0.936, -1.24, -2.578], [0.258, 0.187, 0.009], [0.789, 0.132, 0.184], [-2.395, 0.03, -1.187], [2.056, 1.473, -0.336], [-0.261, -1.122, 0.722], [-0.694, 2.031, -2.333], [0.422, -1.377, 1.339], [-0.521, 2.149, 1.361], [1.105, -1.495, -0.617], [-0.422, 1.785, -0.858], [3.159, 0.741, -0.535], [1.912, 1.23, 0.094], [-0.081, 0.053, -0.014], [-0.193, -0.076, 2.547], [-0.328, -0.323, 0.274], [0.464, 0.881, 1.004], [0.645, -0.459, 0.824], [1.628, 0.061, 0.954], [-1.173, -1.113, 0.481], [-0.135, 0.417, -0.512], [0.395, -0.286, 0.432], [-0.369, -0.186, 0.296], [-0.514, 0.699, 0.49], [-0.074, -0.27, 0.722], [-0.243, -0.236, -0.257], [-0.234, -0.25, 0.019], [-2.573, -0.94, 0.464], [-0.509, -0.612, -0.311], [-1.039, -0.814, 0.878]]}

C/C=C\C=C/CC

Energy above the relaxed shape: 0.287 eV

{"atoms": ["C", "C", "C", "C", "C", "C", "C", "H", "H", "H", "H", "H", "H", "H", "H", "H", "H", "H", "H"],
 "positions": [[-0.485, 2.138, -2.509], [0.32, 1.994, -1.315], [0.445, 0.974, -0.464], [-0.27, -0.343, -0.651], [-0.194, -1.41, 0.173], [0.714, -1.553, 1.335], [-0.115, -1.602, 2.647], [0.096, 2.343, -3.375], [-1.222, 2.985, -2.384], [-1.096, 1.257, -2.687], [0.926, 2.852, -1.038], [1.122, 0.977, 0.384], [-1.04, -0.361, -1.456], [-0.818, -2.245, -0.08], [1.244, -2.488, 1.219], [1.423, -0.754, 1.405], [0.557, -1.769, 3.521], [-0.643, -0.678, 2.779], [-0.87, -2.438, 2.628]],
 "forces": [[-2.386, 0.413, -0.023], [1.525, 0.782, 1.59], [-0.821, -2.527, -0.392], [-0.574, 1.111, 0.029], [0.297, 0.974, -0.986], [-1.093, -0.517, 0.796], [0.468, -1.38, 0.169], [0.529, 0.193, -0.726], [0.805, -0.686, -0.167], [0.042, -0.064, -0.212], [-0.056, 0.151, -0.183], [-0.053, 0.511, -0.19], [0.811, -0.13, 0.64], [-0.219, -0.396, 0.102], [0.345, -0.221, 0.106], [0.433, 0.367, -0.066], [-0.534, 0.132, -0.57], [-0.286, 0.47, 0.12], [0.764, 0.815, -0.038]]}